Computed reaction enthalpies from bond strengths (gas phase, 298.15 K, bond dissociation enthalpies in kJ/mol, machine-learned potential, ±2 kJ/mol):

COCCSCCCO + hydrogen, [H][H] -> CCSCCOC + methanol, CO: ΔH -19.2 kJ/mol
  broken: C-C in COCCSCCCO 368.2, H-H in hydrogen, [H][H] 435.4
  formed: C-H in CCSCCOC 421.2, C-H in methanol, CO 401.6

O=C(O)C(=O)C1CO1 + methane, C -> CC(=O)C(=O)C1CO1 + water, O: ΔH 35.5 kJ/mol
  broken: C-O in O=C(O)C(=O)C1CO1 442.0, C-H in methane, C 438.0
  formed: C-C in CC(=O)C(=O)C1CO1 348.1, O-H in water, O 496.4